Calculated electron affinities of radicals (gas phase, 298.15 K, from a machine-learned potential, ±2 kJ/mol):

radical	anion	electron affinity (kJ/mol)
CCCOC(=O)[C](N)C(C)(C)C	CCCOC(=O)[C-](N)C(C)(C)C	97
CCCOC(=O)C([NH])C(C)(C)C	CCCOC(=O)C([NH-])C(C)(C)C	123
CCCOC(=O)[C](N)C(C)=O	CCCOC(=O)[C-](N)C(C)=O	172
CCCOC(=O)C([NH])C(C)=O	CCCOC(=O)C([NH-])C(C)=O	163
[CH2]C(=O)C(N)C(=O)OCCC	[CH2-]C(=O)C(N)C(=O)OCCC	224
CCCOC(=O)[C](N)C(C)C	CCCOC(=O)[C-](N)C(C)C	99
CCCOC(=O)C([NH])C(C)C	CCCOC(=O)C([NH-])C(C)C	123
CCCOC(=O)[C](N)C(F)(F)F	CCCOC(=O)[C-](N)C(F)(F)F	171
CCCOC(=O)C([NH])C(F)(F)F	CCCOC(=O)C([NH-])C(F)(F)F	185
CCCOC(=O)[C](N)C=O	CCCOC(=O)[C-](N)C=O	187
CCCOC(=O)C([NH])C=O	CCCOC(=O)C([NH-])C=O	183
CCCOC(=O)[C](N)CC	CCCOC(=O)[C-](N)CC	95
CCCOC(=O)C([NH])CC	CCCOC(=O)C([NH-])CC	119
CCCOC(=O)[C](N)CN	CCCOC(=O)[C-](N)CN	103
CCCOC(=O)C([NH])CN	CCCOC(=O)C([NH-])CN	148
CCCOC(=O)C(N)C[NH]	CCCOC(=O)C(N)C[NH-]	125
CCCOC(=O)[C](N)N(C)C	CCCOC(=O)[C-](N)N(C)C	87
CCCOC(=O)C([NH])N(C)C	CCCOC(=O)C([NH-])N(C)C	143